Calculated geometry (gas phase, Å, at the energy minimum):

9
CH5FOSi
H 1.7773 -1.6519 0.8509
H -0.0436 2.2864 -0.2655
C -0.3970 1.2627 -0.3442
H -0.6151 -1.3473 1.3329
O 0.6733 0.4015 0.0157
H -1.2496 1.1307 0.3242
F 0.0828 -1.9917 -0.9189
H -0.7130 1.0721 -1.3687
Si 0.4850 -1.1625 0.3737

Structure: CO[SiH2]F